## Torsional profiles (calculated, gas phase, the rest relaxed at each angle, atoms numbered as in the SMILES, hydrogens last, ±0.1 kcal/mol)

### C/N=C(/C)C(=O)O

{"n2_c3_c5_o6_angle_degrees": -150, "energy_kcal_per_mol": 0.9}
{"n2_c3_c5_o6_angle_degrees": -120, "energy_kcal_per_mol": 0.3}
{"n2_c3_c5_o6_angle_degrees": -90, "energy_kcal_per_mol": 0.3}
{"n2_c3_c5_o6_angle_degrees": -60, "energy_kcal_per_mol": 0.1}
{"n2_c3_c5_o6_angle_degrees": -30, "energy_kcal_per_mol": 0.0}
{"n2_c3_c5_o6_angle_degrees": 0, "energy_kcal_per_mol": 0.3}
{"n2_c3_c5_o6_angle_degrees": 30, "energy_kcal_per_mol": 0.0}
{"n2_c3_c5_o6_angle_degrees": 60, "energy_kcal_per_mol": 0.1}
{"n2_c3_c5_o6_angle_degrees": 90, "energy_kcal_per_mol": 0.3}
{"n2_c3_c5_o6_angle_degrees": 120, "energy_kcal_per_mol": 0.3}
{"n2_c3_c5_o6_angle_degrees": 150, "energy_kcal_per_mol": 0.9}
{"n2_c3_c5_o6_angle_degrees": 180, "energy_kcal_per_mol": 1.4}

### C=Cc1cccc([S@@](C)=O)c1

{"c1_c2_c3_c4_angle_degrees": -150, "energy_kcal_per_mol": 0.2}
{"c1_c2_c3_c4_angle_degrees": -120, "energy_kcal_per_mol": 1.9}
{"c1_c2_c3_c4_angle_degrees": -90, "energy_kcal_per_mol": 3.5}
{"c1_c2_c3_c4_angle_degrees": -60, "energy_kcal_per_mol": 2.1}
{"c1_c2_c3_c4_angle_degrees": -30, "energy_kcal_per_mol": 0.3}
{"c1_c2_c3_c4_angle_degrees": 0, "energy_kcal_per_mol": 0.0}
{"c1_c2_c3_c4_angle_degrees": 30, "energy_kcal_per_mol": 0.2}
{"c1_c2_c3_c4_angle_degrees": 60, "energy_kcal_per_mol": 2.0}
{"c1_c2_c3_c4_angle_degrees": 90, "energy_kcal_per_mol": 3.4}
{"c1_c2_c3_c4_angle_degrees": 120, "energy_kcal_per_mol": 1.9}
{"c1_c2_c3_c4_angle_degrees": 150, "energy_kcal_per_mol": 0.2}
{"c1_c2_c3_c4_angle_degrees": 180, "energy_kcal_per_mol": 0.0}